**Geometry (computed, gas phase, Å, at the energy minimum)**

37
C16H20O
C 0.02 -1.51 -2.58
H -0.79 3.67 1.38
C 2.00 1.43 2.69
C -0.10 3.12 0.75
H 1.23 -1.73 1.06
C -3.77 -0.62 0.70
C 0.57 1.47 2.42
H 3.13 -2.82 -3.09
H 0.41 4.83 -0.38
H -0.32 -1.44 -3.61
H -3.86 0.45 0.61
C 1.68 -2.16 -0.99
H 1.25 3.26 -0.87
C 2.12 -2.62 -3.44
O 1.21 0.23 2.73
H 1.71 -3.55 -3.83
H -1.75 -0.62 -1.79
C -0.78 -1.04 -1.56
C 1.27 -2.08 -2.32
C 0.04 1.65 1.02
H -0.77 -0.87 1.83
H -2.57 -2.31 0.92
C -1.31 0.95 0.84
C 0.56 3.77 -0.21
H 2.38 1.75 3.65
H -1.73 1.26 -0.13
C -1.24 -0.57 0.89
H 2.18 -1.91 -4.26
C 0.88 -1.68 0.04
H 2.69 1.49 1.85
H 2.64 -2.60 -0.76
H -4.68 -1.19 0.67
C -0.36 -1.12 -0.23
C -2.59 -1.23 0.84
H -0.08 1.82 3.22
H -2.00 1.31 1.61
H 0.77 1.23 0.33
SMILES: C=C[C@H](C[C@@H](C=C)[C@@H]1CO1)c1ccc(C)cc1

37
C16H20O
H -0.38 -3.29 0.29
H -1.80 -1.34 -1.72
C 0.86 -0.24 2.88
H -2.85 2.71 -2.42
H -4.40 2.62 -1.42
C 0.77 -0.73 0.51
C 0.09 -1.36 -0.69
C 0.10 -2.86 -0.58
H 2.39 0.08 -0.64
H -0.99 1.14 -0.16
C 1.96 -0.02 0.35
H 0.72 2.30 -1.38
H -1.94 -1.17 0.02
H 0.42 -0.33 3.86
C -1.35 -0.86 -0.85
C -2.93 1.04 -0.99
C -3.50 2.13 -1.77
H 2.05 1.29 4.71
H -1.20 0.75 -3.20
C 0.66 -3.67 -1.48
C 0.23 -0.83 1.79
H 0.63 -4.74 -1.37
H 1.15 -3.28 -2.36
C 2.59 0.58 1.44
C -1.46 0.66 -1.02
H -3.44 0.75 -0.08
C -0.78 1.12 -2.27
H 3.52 0.42 4.29
H 3.51 1.13 1.29
C 2.05 0.47 2.72
H 3.24 2.02 3.63
C 2.75 1.09 3.91
C 0.29 1.92 -2.29
H 0.75 2.21 -3.23
H 0.66 -1.08 -1.58
H -0.69 -1.37 1.95
O -3.68 0.76 -2.17
SMILES: C=C[C@@H](C[C@@H](C=C)[C@H]1CO1)c1ccc(C)cc1

28
C9H11F2NO3S2
H -1.59 4.08 0.03
S 1.89 0.95 -1.14
F -2.79 0.09 1.26
O 1.53 -2.07 -0.48
H -0.56 -2.27 3.10
H -0.22 0.28 -2.07
H -3.39 -1.75 0.79
N -0.31 2.40 -0.28
H -0.49 0.20 0.57
O -1.41 -1.63 0.90
C 0.68 -0.26 -1.77
H 1.59 -0.39 1.53
S 0.42 -1.38 3.29
C -0.70 3.63 -0.39
O 0.10 4.42 -1.13
C 0.87 2.36 -1.02
C 1.51 -2.42 0.90
C -2.58 -1.06 0.58
H 1.12 -0.72 -2.65
C 0.34 -1.34 -0.77
H 0.90 -3.31 1.07
C -0.24 -0.86 0.57
C 0.87 -1.20 1.56
F -2.63 -0.71 -0.74
H 1.87 4.01 -2.16
H -0.39 -2.02 -1.23
C 1.11 3.59 -1.54
H 2.53 -2.60 1.22
SMILES: FC(F)O[C@H]1[C@@H](S)CO[C@@H]1CSc1cocn1

28
C9H11F2NO3S2
O -1.69 0.05 0.78
H 3.38 3.96 0.20
C 2.03 1.85 2.11
H 0.11 0.91 -0.42
F -1.23 -0.88 2.76
F -3.02 -1.50 1.72
H -2.91 -1.55 -0.79
N 3.01 1.87 0.10
H -0.34 -2.59 -2.48
H -2.28 0.55 -1.90
C 0.09 -0.11 -0.81
C 2.38 1.07 1.06
H -2.01 -0.65 -3.19
H 1.53 1.67 3.04
C -0.97 -0.90 -0.03
H -2.76 0.36 2.42
S 2.20 -0.65 0.90
C -1.72 -0.35 -2.19
O 2.43 3.13 1.85
S -1.36 -3.06 -1.75
C -2.20 -0.43 1.93
C 3.00 3.05 0.62
O -0.33 -0.09 -2.18
C 1.49 -0.70 -0.76
C -1.89 -1.43 -1.14
H 1.47 -1.75 -1.04
H -0.55 -1.68 0.59
H 2.14 -0.16 -1.44
SMILES: FC(F)O[C@@H]1[C@@H](CSc2cocn2)OC[C@H]1S

17
C5H8O3Si
H -2.33 -0.75 -0.58
H 1.65 -1.69 -2.02
O -0.51 -1.29 3.49
O -0.19 0.67 -1.48
Si -2.22 0.15 0.57
C 0.68 0.79 0.98
C -0.52 -0.66 2.52
H 1.25 -0.48 -3.25
H 0.42 1.77 0.59
C 1.67 -0.63 -2.27
C -0.56 0.07 1.42
H -2.48 1.54 0.17
H 2.70 -0.31 -2.23
C 0.85 0.11 -1.26
H -3.21 -0.27 1.59
O 1.42 0.08 -0.04
H 1.39 0.89 1.79
SMILES: CC(=O)OCC([SiH3])=C=O

40
C15H21FO2S
H 1.43 1.70 -1.33
C -0.24 -0.03 4.85
H -1.62 0.01 -0.93
O 2.12 2.79 -6.08
C -0.48 0.14 1.45
C 1.20 1.03 -4.66
S -1.01 1.35 3.97
H -0.18 -0.41 -5.50
H -2.35 -0.93 3.23
H 2.77 0.90 -6.11
H -0.50 2.23 1.88
H 1.16 1.09 -6.79
F -1.30 -1.22 -3.33
C -1.06 -1.33 4.89
C 1.09 1.25 -2.25
C 1.64 1.62 -3.47
H -0.23 -3.08 2.80
H -1.84 -1.20 5.63
H 0.75 -0.18 4.43
H 0.97 -0.97 2.59
H 2.41 2.37 -3.51
H -1.44 -2.58 1.64
C -0.18 1.31 2.37
H -2.40 -2.58 3.82
O 0.03 0.55 0.18
H -0.40 -1.24 -0.77
H 0.90 1.38 2.52
C 0.09 0.28 -2.18
H 1.31 3.28 -5.92
C -0.80 -2.22 2.46
H -1.57 0.03 1.36
H 0.64 -1.62 1.01
C 1.82 1.41 -5.98
C -1.73 -1.75 3.58
H -0.09 0.32 5.87
C 0.16 -1.18 1.89
H -0.41 -2.13 5.25
C -0.54 -0.16 -0.89
C -0.32 -0.29 -3.38
C 0.20 0.06 -4.60
SMILES: OCc1ccc(CO[C@H]2CCCCCSC2)c(F)c1